## Electron affinities of radicals (calculated, isolated molecules, 298.15 K, ±0.6 kcal/mol)

radical	anion	electron affinity (kcal/mol)
[CH2]C(=O)Nc1cncc(C(N)=O)c1	[CH2-]C(=O)Nc1cncc(C(N)=O)c1	54.9
CC(=O)[N]c1cncc(C(N)=O)c1	CC(=O)[N-]c1cncc(C(N)=O)c1	74.7
CC(=O)Nc1cncc(C([NH])=O)c1	CC(=O)Nc1cncc(C([NH-])=O)c1	77.9
[CH2]C(=O)Nc1cncc(C2CC2)c1	[CH2-]C(=O)Nc1cncc(C2CC2)c1	48.0
CC(=O)[N]c1cncc(C2CC2)c1	CC(=O)[N-]c1cncc(C2CC2)c1	66.5
[CH2]C(=O)Nc1cncc(C=O)c1	[CH2-]C(=O)Nc1cncc(C=O)c1	52.6
CC(=O)[N]c1cncc(C=O)c1	CC(=O)[N-]c1cncc(C=O)c1	76.0